**Calculated reaction enthalpies from bond strengths (isolated molecules, 298.15 K, bond dissociation enthalpies in kcal/mol, ±0.4 kcal/mol)**

CC(=O)NCO + hydrogen, [H][H] -> O=CNCO + methane, C: ΔH -6.0 kcal/mol
  broken: C-C in CC(=O)NCO 89.8, H-H in hydrogen, [H][H] 104.1
  formed: C-H in O=CNCO 95.2, C-H in methane, C 104.7